Computed conformers (isolated molecules, atoms numbered as in the SMILES, hydrogens last, from a machine-learned potential, ±0.4 kJ/mol)

**COCC(=O)c1cccc(Cl)c1**

conformer: shape | relative energy (kJ/mol)
- 1: C1-O2-C3-C4 -66°; O2-C3-C4-O5 134°; C3-C4-C6-C7 174° | 0.0
- 2: C1-O2-C3-C4 -66°; O2-C3-C4-O5 133°; C3-C4-C6-C7 -7° | 0.0
- 3: C1-O2-C3-C4 -75°; O2-C3-C4-O5 3°; C3-C4-C6-C7 179° | 2.4
- 4: C1-O2-C3-C4 -75°; O2-C3-C4-O5 3°; C3-C4-C6-C7 0° | 2.5
- 5: C1-O2-C3-C4 -176°; O2-C3-C4-O5 132°; C3-C4-C6-C7 171° | 3.3

**CCOc1cc(CC)ccc1C**

- 1: C1-C2-O3-C4 -179°; C2-O3-C4-C5 -1°; C5-C6-C7-C8 76° | 0.0
- 2: C1-C2-O3-C4 180°; C2-O3-C4-C5 0°; C5-C6-C7-C8 87° | 0.0
- 3: C1-C2-O3-C4 -79°; C2-O3-C4-C5 -3°; C5-C6-C7-C8 87° | 5.0

**C=C[C@@]12CCCS[C@@H]1[C@@](OC)(C(=O)NC(C)(C)CF)CNCC2**

- 1: C1-C2-C3-C4 21°; C8-C9-O10-C11 -173°; C8-C9-C12-O13 -105°; C9-C12-N14-C15 -179°; C12-N14-C15-C16 179°; C2 on C3 axial; C23 on C3 equatorial; C9 on C8 axial | 0.0
- 2: C1-C2-C3-C4 97°; C8-C9-O10-C11 179°; C8-C9-C12-O13 101°; C9-C12-N14-C15 163°; C12-N14-C15-C16 68°; C2 on C3 equatorial; C23 on C3 axial; C9 on C8 equatorial | 0.3
- 3: C1-C2-C3-C4 35°; C8-C9-O10-C11 178°; C8-C9-C12-O13 97°; C9-C12-N14-C15 177°; C12-N14-C15-C16 65°; C2 on C3 axial; C23 on C3 equatorial; C9 on C8 axial | 0.8
- 4: C1-C2-C3-C4 -144°; C8-C9-O10-C11 -171°; C8-C9-C12-O13 80°; C9-C12-N14-C15 173°; C12-N14-C15-C16 -176° | 4.4
- 5: C1-C2-C3-C4 38°; C8-C9-O10-C11 -169°; C8-C9-C12-O13 75°; C9-C12-N14-C15 173°; C12-N14-C15-C16 64° | 16.9

**C=C[C@@]12CCCS[C@H]1[C@@](OC)(C(=O)NC(C)(C)CF)CNCC2**

- 1: C1-C2-C3-C4 71°; C8-C9-O10-C11 -162°; C8-C9-C12-O13 82°; C9-C12-N14-C15 178°; C12-N14-C15-C16 -178°; C2 on C3 axial; C23 on C3 equatorial; C9 on C8 equatorial | 0.0
- 2: C1-C2-C3-C4 91°; C8-C9-O10-C11 -169°; C8-C9-C12-O13 90°; C9-C12-N14-C15 179°; C12-N14-C15-C16 -58° | 3.5
- 3: C1-C2-C3-C4 82°; C8-C9-O10-C11 -164°; C8-C9-C12-O13 87°; C9-C12-N14-C15 177°; C12-N14-C15-C16 -177°; C2 on C3 axial; C23 on C3 equatorial; C9 on C8 equatorial | 4.9
- 4: C1-C2-C3-C4 75°; C8-C9-O10-C11 50°; C8-C9-C12-O13 45°; C9-C12-N14-C15 178°; C12-N14-C15-C16 60°; C2 on C3 axial; C23 on C3 equatorial; C9 on C8 equatorial; hydrogen bond N14-H···O10 2.09 Å | 8.8
- 5: C1-C2-C3-C4 75°; C8-C9-O10-C11 48°; C8-C9-C12-O13 48°; C9-C12-N14-C15 180°; C12-N14-C15-C16 -59°; C2 on C3 axial; C23 on C3 equatorial; C9 on C8 equatorial; hydrogen bond N14-H···O10 2.09 Å | 10.7

**C=C[C@@]12CCCS[C@H]1[C@](OC)(C(=O)NC(C)(C)CF)CNCC2**

- 1: C1-C2-C3-C4 -127°; C8-C9-O10-C11 162°; C8-C9-C12-O13 -71°; C9-C12-N14-C15 -169°; C12-N14-C15-C16 175°; C2 on C3 axial; C23 on C3 equatorial; C9 on C8 equatorial | 0.0
- 2: C1-C2-C3-C4 88°; C8-C9-O10-C11 177°; C8-C9-C12-O13 110°; C9-C12-N14-C15 173°; C12-N14-C15-C16 -177°; C2 on C3 axial; C23 on C3 equatorial; C9 on C8 equatorial; hydrogen bond N14-H···N21 2.08 Å | 3.8
- 3: C1-C2-C3-C4 78°; C8-C9-O10-C11 174°; C8-C9-C12-O13 -98°; C9-C12-N14-C15 -168°; C12-N14-C15-C16 56° | 9.2
- 4: C1-C2-C3-C4 20°; C8-C9-O10-C11 174°; C8-C9-C12-O13 -84°; C9-C12-N14-C15 -176°; C12-N14-C15-C16 58° | 13.9
- 5: C1-C2-C3-C4 -135°; C8-C9-O10-C11 172°; C8-C9-C12-O13 -83°; C9-C12-N14-C15 -177°; C12-N14-C15-C16 58°; C2 on C3 axial; C23 on C3 equatorial; C9 on C8 equatorial | 14.6

**C1CN[C@@H](C[C@@]23CCC[C@@H]2CC3)C1**

- 1: N3-C4-C5-C6 -78°; C4-C5-C6-C7 65° | 0.0
- 2: N3-C4-C5-C6 -62°; C4-C5-C6-C7 -52° | 0.6
- 3: N3-C4-C5-C6 -174°; C4-C5-C6-C7 57° | 0.9
- 4: N3-C4-C5-C6 -168°; C4-C5-C6-C7 -177° | 5.0